Calculated bonds broken and formed (gas phase, 298.15 K, bond dissociation enthalpies in kcal/mol, ±0.6 kcal/mol):

COC(O)(CC(C)=O)CN(C)C + N → CC(=O)CN + COC(O)CN(C)C: ΔH 12.9 kcal/mol
  broken: C-C in COC(O)(CC(C)=O)CN(C)C 81.3, N-H in N 107.2
  formed: C-N in CC(=O)CN 80.7, C-H in COC(O)CN(C)C 94.9